# Calculated proton affinities (gas phase, 298.15 K, machine-learned potential, ±0.5 kcal/mol)

## NC(=O)CC1CCCS1

ion formed: atom, proton affinity (kcal/mol)
NC(=[OH+])CC1CCCS1: O, 220.3
NC(=O)CC1CCC[SH+]1: S, 214.1

## NC(=O)CCCS(=O)(=O)c1nc(C(F)(F)F)c(C(F)F)s1

NC(=[OH+])CCCS(=O)(=O)c1nc(C(F)(F)F)c(C(F)F)s1: O, 217.4
NC(=O)CCCS(=O)(=O)c1[nH+]c(C(F)(F)F)c(C(F)F)s1: N, 215.8

## NC(=O)CCc1ccncc1N

NC(=O)CCc1cc[nH+]cc1N: N, 235.7
NC(=O)CCc1ccncc1[NH3+]: N, 225.7

## NC(=O)CNC12CCCCC1CCC2Cl

NC(=O)C[NH2+]C12CCCCC1CCC2Cl: N, 226.8
NC(=[OH+])CNC12CCCCC1CCC2Cl: O, 218.4

## NC(=O)CNNc1nonc1F

NC(=[OH+])CNNc1nonc1F: O, 212.7
NC(=O)CNNc1[nH+]onc1F: N, 211.9
NC(=O)C[NH2+]Nc1nonc1F: N, 207.4
NC(=O)CNNc1no[nH+]c1F: N, 196.8

## NC(=O)COc1ccccc1N

NC(=O)COc1ccccc1[NH3+]: N, 228.3